Vibrations, calculated (gas phase, harmonic):

**CC(C)c1ccccc1C=O, C10H12O**

Vibrational wavenumbers, cm⁻¹: 59, 102, 140, 192, 217, 238, 277, 291, 309, 356, 420, 447, 480, 550, 586, 667, 727, 753, 773, 856, 892, 917, 936, 970, 979, 1007, 1020, 1058, 1097, 1111, 1149, 1179, 1186, 1213, 1238, 1307, 1330, 1336, 1384, 1400, 1420, 1441, 1484, 1492, 1498, 1512, 1520, 1528, 1619, 1650, 1752, 2916, 3031, 3034, 3087, 3103, 3114, 3117, 3133, 3170, 3187, 3206, 3213
Zero-point energy: 122.1 kcal/mol
Entropy at 298.15 K (vibrations below 60 cm^-1 counted as 60): 415.6 J/(mol K)
Rotational constants (GHz): 1.455, 1.073, 0.682

**CC(C)c1ccccc1CN, C10H15N**

Vibrational wavenumbers, cm⁻¹: 31, 101, 108, 150, 215, 235, 253, 258, 279, 301, 359, 397, 479, 495, 552, 574, 610, 726, 766, 775, 820, 852, 892, 915, 931, 965, 974, 999, 1004, 1047, 1062, 1093, 1116, 1142, 1168, 1177, 1187, 1218, 1258, 1286, 1308, 1342, 1347, 1392, 1399, 1419, 1425, 1488, 1492, 1497, 1508, 1512, 1530, 1534, 1627, 1651, 1656, 3001, 3029, 3032, 3064, 3090, 3102, 3109, 3116, 3123, 3166, 3173, 3188, 3203, 3494, 3583
Zero-point energy: 144.9 kcal/mol
Entropy at 298.15 K (vibrations below 60 cm^-1 counted as 60): 430.3 J/(mol K)
Rotational constants (GHz): 1.307, 1.046, 0.693

**CC(C)c1ccccc1F, C9H11F**

Vibrational wavenumbers, cm⁻¹: 66, 119, 197, 215, 240, 247, 294, 346, 404, 446, 490, 563, 574, 598, 720, 752, 769, 838, 874, 917, 936, 958, 977, 994, 1056, 1072, 1138, 1144, 1171, 1177, 1238, 1256, 1287, 1324, 1352, 1390, 1403, 1422, 1489, 1495, 1504, 1510, 1522, 1533, 1631, 1662, 3035, 3038, 3041, 3112, 3114, 3128, 3132, 3176, 3196, 3208, 3218
Zero-point energy: 111.1 kcal/mol
Entropy at 298.15 K (vibrations below 60 cm^-1 counted as 60): 393.4 J/(mol K)
Rotational constants (GHz): 2.272, 1.070, 0.862

**CC(C)c1ccccc1N(C)C, C11H17N**

Vibrational wavenumbers, cm⁻¹: 59, 92, 107, 149, 169, 227, 233, 253, 264, 292, 307, 317, 357, 377, 432, 507, 536, 550, 576, 593, 716, 767, 782, 792, 880, 913, 936, 959, 972, 975, 993, 1057, 1076, 1090, 1106, 1121, 1142, 1177, 1178, 1183, 1190, 1226, 1238, 1307, 1315, 1345, 1364, 1390, 1401, 1421, 1444, 1469, 1486, 1490, 1492, 1497, 1502, 1509, 1510, 1513, 1529, 1535, 1625, 1647, 2956, 2964, 3029, 3031, 3077, 3078, 3083, 3102, 3108, 3112, 3117, 3132, 3143, 3170, 3184, 3200, 3209
Zero-point energy: 162.0 kcal/mol
Entropy at 298.15 K (vibrations below 60 cm^-1 counted as 60): 452.6 J/(mol K)
Rotational constants (GHz): 1.064, 0.910, 0.590

**CC(C)c1ccccc1S, C9H12S**

Vibrational wavenumbers, cm⁻¹: 66, 109, 166, 180, 204, 245, 269, 289, 321, 364, 412, 454, 484, 553, 586, 686, 741, 766, 775, 880, 914, 926, 939, 966, 975, 998, 1054, 1078, 1092, 1134, 1154, 1178, 1182, 1241, 1300, 1308, 1352, 1384, 1403, 1422, 1475, 1491, 1497, 1506, 1516, 1520, 1615, 1641, 2710, 3028, 3038, 3048, 3103, 3108, 3112, 3121, 3183, 3190, 3201, 3211
Zero-point energy: 115.6 kcal/mol
Entropy at 298.15 K (vibrations below 60 cm^-1 counted as 60): 413.4 J/(mol K)
Rotational constants (GHz): 1.351, 1.102, 0.680